Calculated reaction enthalpies from bond strengths (isolated molecules, 298.15 K, bond dissociation enthalpies in kJ/mol, ±2 kJ/mol)

CCOC(=O)CC(C)C + bromine, BrBr → CC(C)CC(=O)OC(C)Br + hydrogen bromide, Br
Broken: C-H in CCOC(=O)CC(C)C 409.1, Br-Br in bromine, BrBr 192.5
Formed: C-Br in CC(C)CC(=O)OC(C)Br 288.6, H-Br in hydrogen bromide, Br 364.7
ΔH = 601.6 - 653.3 = -51.7 kJ/mol

C=Cc1cccc(CCC(=O)O)c1 + bromine, BrBr → C=Cc1cccc(CCBr)c1 + O=C(O)Br
Broken: C-C in C=Cc1cccc(CCC(=O)O)c1 393.0, Br-Br in bromine, BrBr 192.5
Formed: C-Br in C=Cc1cccc(CCBr)c1 300.6, C-Br in O=C(O)Br 287.7
ΔH = 585.5 - 588.3 = -2.8 kJ/mol